Conformers (computed, gas phase, atoms numbered as in the SMILES, hydrogens last, ±0.1 kcal/mol)

O=C(N[C@H]1C[C@H]2CCCC[C@@H]2N1)[C@H]1C[C@H]2NCCC[C@H]2CN1

| conformer | shape | energy above the lowest (kcal/mol) |
| --- | --- | --- |
| 1 | O1-C2-N3-C4 -7°; C2-N3-C4-C5 69°; O1-C2-C13-C14 78°; C5 on C6 equatorial; N12 on C11 equatorial; C2 on C13 equatorial; N16 on C15 equatorial; C19 on C20 axial; C14 on C15 axial; C21 on C20 equatorial | 0.00 |
| 2 | O1-C2-N3-C4 -6°; C2-N3-C4-C5 73°; O1-C2-C13-C14 79°; C5 on C6 equatorial; N12 on C11 equatorial; C2 on C13 equatorial; N16 on C15 equatorial; C19 on C20 axial; C14 on C15 axial; C21 on C20 equatorial | 0.03 |
| 3 | O1-C2-N3-C4 8°; C2-N3-C4-C5 -60°; O1-C2-C13-C14 85°; C5 on C6 equatorial; N12 on C11 equatorial; C2 on C13 equatorial; N16 on C15 equatorial; C19 on C20 axial; C14 on C15 axial; C21 on C20 equatorial; hydrogen bond N3-H···N22 2.18 Å | 1.76 |
| 4 | O1-C2-N3-C4 172°; C2-N3-C4-C5 -66°; O1-C2-C13-C14 -21°; C5 on C6 equatorial; N12 on C11 equatorial; C2 on C13 equatorial; N16 on C15 equatorial; C19 on C20 axial; C14 on C15 axial; C21 on C20 equatorial; hydrogen bond N22-H···N12 2.17 Å | 7.73 |

O=C(N[C@H]1C[C@H]2CCCC[C@@H]2N1)[C@H]1C[C@@H]2NCCC[C@H]2CN1

| conformer | shape | energy above the lowest (kcal/mol) |
| --- | --- | --- |
| 1 | O1-C2-N3-C4 4°; C2-N3-C4-C5 179°; O1-C2-C13-C14 35° | 0.00 |
| 2 | O1-C2-N3-C4 5°; C2-N3-C4-C5 176°; O1-C2-C13-C14 -91°; hydrogen bond N22-H···O1 2.17 Å | 2.62 |
| 3 | O1-C2-N3-C4 2°; C2-N3-C4-C5 -61°; O1-C2-C13-C14 -87°; hydrogen bond N22-H···O1 2.17 Å | 3.79 |
| 4 | O1-C2-N3-C4 -1°; C2-N3-C4-C5 -177°; O1-C2-C13-C14 27° | 4.67 |

O=C(N[C@H]1C[C@@H]2CCCC[C@H]2N1)[C@H]1C[C@H]2NCCC[C@H]2CN1

| conformer | shape | energy above the lowest (kcal/mol) |
| --- | --- | --- |
| 1 | O1-C2-N3-C4 -2°; C2-N3-C4-C5 -169°; O1-C2-C13-C14 34°; hydrogen bond N3-H···N22 2.15 Å; hydrogen bond N12-H···O1 2.29 Å | 0.00 |
| 2 | O1-C2-N3-C4 19°; C2-N3-C4-C5 -60°; O1-C2-C13-C14 -133° | 3.64 |
| 3 | O1-C2-N3-C4 -3°; C2-N3-C4-C5 78°; O1-C2-C13-C14 67° | 4.46 |
| 4 | O1-C2-N3-C4 -9°; C2-N3-C4-C5 149°; O1-C2-C13-C14 63°; hydrogen bond N3-H···N22 2.15 Å | 5.26 |
| 5 | O1-C2-N3-C4 -172°; C2-N3-C4-C5 74°; O1-C2-C13-C14 -94°; hydrogen bond N22-H···O1 2.11 Å | 7.34 |